Calculated bonds broken and formed (gas phase, 298.15 K, bond dissociation enthalpies in kJ/mol, ±2 kJ/mol):

CC(C)(C)CN=CCCc1ccccc1 + Br (hydrogen bromide) → BrCc1ccccc1 + CC=NCC(C)(C)C; broken C-C in CC(C)(C)CN=CCCc1ccccc1 281.8, Br-H in Br (hydrogen bromide) 364.7; formed C-Br in BrCc1ccccc1 244.8, C-H in CC=NCC(C)(C)C 380.1; ΔH 646.5 - 624.9 = 21.6 kJ/mol

CC(=O)Oc1ccncc1CN + S (hydrogen sulfide) → NCS + CC(=O)Oc1ccncc1; broken C-C in CC(=O)Oc1ccncc1CN 409.1, S-H in S (hydrogen sulfide) 380.5; formed C-S in NCS 288.9, C-H in CC(=O)Oc1ccncc1 476.1; ΔH 789.6 - 765.0 = 24.6 kJ/mol

C=CC(C)S(C)=O + ClCl (chlorine) → CCl (chloromethane) + C=CC(Cl)S(C)=O; broken C-C in C=CC(C)S(C)=O 318.2, Cl-Cl in ClCl (chlorine) 242.0; formed C-Cl in CCl (chloromethane) 349.7, C-Cl in C=CC(Cl)S(C)=O 285.5; ΔH 560.2 - 635.2 = -75.0 kJ/mol

CSC1COC(C#N)C1 + O (water) → N#CC1CC(O)CO1 + CS (methanethiol); broken C-S in CSC1COC(C#N)C1 294.8, O-H in O (water) 496.4; formed C-O in N#CC1CC(O)CO1 392.2, S-H in CS (methanethiol) 360.3; ΔH 791.2 - 752.5 = 38.7 kJ/mol